**Conformers, calculated (gas phase, atoms numbered as in the SMILES, hydrogens last, from a machine-learned potential, ±0.4 kJ/mol)**

**COCN(C(=O)O)[S@@](C)=O**

conformer  shape                                                                                        relative energy (kJ/mol)
1          C1-O2-C3-N4 71°; O2-C3-N4-C5 -94°; C3-N4-C5-O6 168°; N4-C5-O7-H16 180°; C3-N4-S8-C9 -88°     0.0
2          C1-O2-C3-N4 -175°; O2-C3-N4-C5 -80°; C3-N4-C5-O6 165°; N4-C5-O7-H16 180°; C3-N4-S8-C9 -88°   1.1
3          C1-O2-C3-N4 -180°; O2-C3-N4-C5 -89°; C3-N4-C5-O6 -9°; N4-C5-O7-H16 178°; C3-N4-S8-C9 -84°    3.0
4          C1-O2-C3-N4 -73°; O2-C3-N4-C5 -84°; C3-N4-C5-O6 -175°; N4-C5-O7-H16 179°; C3-N4-S8-C9 -120°  6.3

**CC(=O)C/N=C/C=C/C1CC1**

conformer  shape                                                                    relative energy (kJ/mol)
1          C1-C2-C4-N5 31°; C2-C4-N5-C6 126°; N5-C6-C7-C8 -180°; C7-C8-C9-C10 -80°  0.0
2          C1-C2-C4-N5 32°; C2-C4-N5-C6 126°; N5-C6-C7-C8 179°; C7-C8-C9-C10 4°     0.1
3          C1-C2-C4-N5 30°; C2-C4-N5-C6 127°; N5-C6-C7-C8 -179°; C7-C8-C9-C10 -58°  0.4

**N[C@@]12C[C@@](Cl)(Nc3nccnn3)N[C@@H]3[C@@H]([N+](=O)[O-])CN[C@]31C2**

conformer  shape                                                                                                        relative energy (kJ/mol)
1          H23-N1-C2-C3 -73°; C3-C4-N6-C7 178°; C4-N6-C7-N8 -28°; C14-C15-N16-O17 76°; hydrogen bond N13-H···N8 2.19 Å  0.0
2          H23-N1-C2-C3 -162°; C3-C4-N6-C7 65°; C4-N6-C7-N8 12°; C14-C15-N16-O17 79°                                    5.3
3          H23-N1-C2-C3 68°; C3-C4-N6-C7 69°; C4-N6-C7-N8 -180°; C14-C15-N16-O17 126°                                   6.4
4          H23-N1-C2-C3 -168°; C3-C4-N6-C7 -59°; C4-N6-C7-N8 -164°; C14-C15-N16-O17 59°                                 7.6